## Computed tautomeric equilibria (isolated molecules, 298.15 K, machine-learned potential, ±1.5 kJ/mol)

tautomer A	tautomer B	ΔH (A to B) (kJ/mol)	ΔG (A to B) (kJ/mol)
CC=CC(=O)C1CC1	C=CCC(=O)C1CC1	17	16
C=CC=C(O)C1CC1	C=CCC(=O)C1CC1	-36	-38
C=CCC(O)=C1CC1	C=CCC(=O)C1CC1	-97	-96
CC=CC(O)=C1CC1	C=CCC(=O)C1CC1	-73	-72
CC#CC(O)=C1CC1	CC#CC(=O)C1CC1	-92	-91